Computed tautomers (isolated molecules, 298.15 K, ±2 kJ/mol):

tautomer A,tautomer B,ΔH (A to B) (kJ/mol),ΔG (A to B) (kJ/mol),B at equilibrium (%)
CSC(N)C(=O)OCCl,CSC(=N)C(O)OCCl,56.3,57.4,<1
CSC(N)C(=O)OCCl,CSC(N)=C(O)OCCl,85.0,83.6,<1
CSC(N)C(=O)OCNC(C)=O,CSC(N)=C(O)OCN=C(C)O,145.2,149.0,<1
CSC(N)C(=O)OCNC(C)=O,C=C(O)NCOC(=O)C(N)SC,104.0,107.7,<1
CSC(N)C(=O)OCNC(C)=O,CSC(=N)C(O)OCNC(C)=O,63.2,65.1,<1
CSC(N)C(=O)OCNC(C)=O,CSC(=N)C(O)OCN=C(C)O,118.2,121.8,<1
CSC(N)C(=O)OCO,CSC(=N)C(O)OCO,73.6,73.8,<1
CSC(N)C(=O)OCO,CSC(N)=C(O)OCO,92.9,92.4,<1
CSC(N)C(=O)OCS(C)(=O)=O,CSC(N)=C(O)OCS(C)(=O)=O,93.4,91.4,<1
CSC(N)C(=O)OCS(C)(=O)=O,CSC(=N)C(O)OCS(C)(=O)=O,67.3,66.5,<1
CSC(N)C(=O)OC[N+](=O)[O-],CSC(=N)C(O)OC=[N+]([O-])O,107.1,108.0,<1
CSC(N)C(=O)OC[N+](=O)[O-],CSC(N)=C(O)OC=[N+]([O-])O,150.1,146.7,<1
CSC(N)C(=O)OC[N+](=O)[O-],CSC(N)C(=O)OC=[N+]([O-])O,73.7,69.7,<1
CSC(N)C(=O)OC[N+](=O)[O-],CSC(=N)C(O)OC[N+](=O)[O-],51.0,52.8,<1
CSC(N)C(=O)OCc1ccccc1,CSC(=N)C(O)OCc1ccccc1,72.6,71.7,<1
CSC(N)C(=O)OCc1ccccc1,CSC(N)=C(O)OCc1ccccc1,87.1,87.8,<1
CSCOC(=O)C(N)Br,CSCOC(O)=C(N)Br,117.7,116.6,<1
CSCOC(=O)C(N)Br,CSCOC(O)C(=N)Br,84.2,86.4,<1
CSCOC(=O)C(N)C#N,CSCOC(O)=C(N)C#N,51.5,53.4,<1
CSCOC(=O)C(N)C#N,CSCOC(O)C(=N)C#N,74.5,75.4,<1
CSCOC(=O)C(N)C(=O)O,CSCOC(=O)C(N)=C(O)O,40.1,40.8,<1
CSCOC(=O)C(N)C(=O)O,CSCOC(=O)C(=N)C(O)O,93.6,91.2,<1
CSCOC(=O)C(N)C(=O)O,CSCOC(O)=C(N)C(=O)O,37.4,40.7,<1
CSCOC(=O)C(N)C(=O)O,CSCOC(O)C(=N)C(=O)O,75.3,76.5,<1
CSCOC(=O)C(N)C(F)(F)F,CSCOC(O)C(=N)C(F)(F)F,99.9,100.8,<1
CSCOC(=O)C(N)C(F)(F)F,CSCOC(O)=C(N)C(F)(F)F,84.7,85.2,<1
CSCOC(=O)C(N)C(N)=O,CSCOC(O)=C(N)C(=N)O,85.3,88.9,<1
CSCOC(=O)C(N)C(N)=O,CSCOC(O)C(=N)C(N)=O,75.0,74.6,<1
CSCOC(=O)C(N)C(N)=O,CSCOC(O)=C(N)C(N)=O,38.6,39.2,<1
CSCOC(=O)C(N)C(N)=O,CSCOC(=O)C(N)=C(N)O,27.7,28.1,<1
CSCOC(=O)C(N)C1CC1,CSCOC(O)=C(N)C1CC1,90.8,92.6,<1
CSCOC(=O)C(N)C1CC1,CSCOC(O)C(N)=C1CC1,121.2,120.6,<1
CSCOC(=O)C(N)C1CC1,CSCOC(O)C(=N)C1CC1,72.7,73.2,<1